# Heats of reaction, calculated (isolated molecules, 298.15 K, ±0.6 kcal/mol)

| reaction | type | reaction enthalpy (kcal/mol) |
| --- | --- | --- |
| Nc1c[nH]cc1C=NO + [H][H] = Nc1c[nH]cc1CNO | hydrogenation of the C=N bond | -10.3 |